Molecules relaxed and distorted: computed positions (Å); atoms in the order of the SMILES, hydrogens last

## N#C/C=C/C=C\C=C\C(=O)O

Relaxed:
Positions:
N1 -4.92 -0.08 -1.82
C2 -3.88 0.43 -1.83
C3 -2.61 1.08 -1.86
C4 -1.57 0.65 -1.11
C5 -0.29 1.30 -1.15
C6 0.80 0.94 -0.44
C7 0.88 -0.17 0.48
C8 2.00 -0.48 1.15
C9 2.00 -1.63 2.07
O10 1.07 -2.36 2.30
O11 3.21 -1.79 2.65
H12 -2.52 1.94 -2.51
H13 -1.71 -0.21 -0.47
H14 -0.21 2.16 -1.81
H15 1.71 1.52 -0.57
H16 0.01 -0.79 0.65
H17 2.91 0.08 1.04
H18 3.13 -2.56 3.23

0.32 eV higher:
Positions:
N1 -4.89 -0.07 -1.80
C2 -3.90 0.45 -1.78
C3 -2.58 1.05 -1.84
C4 -1.55 0.66 -1.09
C5 -0.29 1.29 -1.15
C6 0.83 0.93 -0.45
C7 0.89 -0.16 0.48
C8 2.01 -0.49 1.15
C9 1.99 -1.63 2.07
O10 1.06 -2.35 2.31
O11 3.22 -1.79 2.64
H12 -2.54 1.94 -2.47
H13 -1.73 -0.23 -0.46
H14 -0.24 2.19 -1.81
H15 1.70 1.52 -0.58
H16 -0.03 -0.81 0.64
H17 2.89 0.06 1.08
H18 3.15 -2.54 3.22

## COS(=O)(=O)OCc1ccccc1

Relaxed:
Positions:
C1 1.82 -1.12 1.04
O2 1.82 0.31 1.22
S3 1.00 0.86 2.44
O4 1.26 0.08 3.59
O5 1.21 2.26 2.41
O6 -0.48 0.53 2.06
C7 -1.08 1.27 0.95
C8 -0.94 0.53 -0.34
C9 0.00 0.93 -1.29
C10 0.16 0.20 -2.46
C11 -0.62 -0.92 -2.70
C12 -1.56 -1.33 -1.75
C13 -1.72 -0.60 -0.58
H14 0.82 -1.46 0.78
H15 2.50 -1.29 0.21
H16 2.17 -1.60 1.94
H17 -2.13 1.36 1.25
H18 -0.63 2.26 0.91
H19 0.61 1.80 -1.10
H20 0.88 0.52 -3.20
H21 -0.50 -1.49 -3.61
H22 -2.17 -2.20 -1.93
H23 -2.45 -0.91 0.16

8.24 eV higher:
Positions:
C1 1.76 -1.23 1.05
O2 1.79 0.45 1.21
S3 0.99 0.91 2.35
O4 1.33 0.16 3.70
O5 1.12 2.25 2.43
O6 -0.54 0.55 2.27
C7 -1.16 1.23 0.98
C8 -0.85 0.54 -0.30
C9 -0.08 0.93 -1.24
C10 0.07 0.18 -2.59
C11 -0.74 -1.01 -2.59
C12 -1.48 -1.45 -1.76
C13 -1.74 -0.72 -0.75
H14 0.89 -1.44 0.79
H15 2.48 -1.16 0.27
H16 2.23 -1.64 2.02
H17 -2.19 1.30 1.30
H18 -0.59 2.23 0.96
H19 0.68 1.82 -1.16
H20 0.75 0.49 -3.08
H21 -0.51 -1.51 -3.66
H22 -2.22 -2.20 -1.95
H23 -2.45 -0.79 0.22